Heats of reaction (computed, gas phase, 298.15 K, machine-learned potential, ±0.04 eV)

| reaction | type | heat of reaction (eV) | Gibbs energy of reaction (eV) |
| --- | --- | --- | --- |
| COc1ccc(C2CC(=O)OC2=O)cc1 + chlorine, ClCl → O=C1CC(c2ccc(OCCl)cc2)C(=O)O1 + hydrogen chloride, Cl | chlorination of a saturated carbon | -1.294 | -1.264 |
| COc1ccc(C2CC(=O)OC2=O)cc1 + chlorine, ClCl → COc1ccc(C2CC(=O)OC2=O)cc1Cl + hydrogen chloride, Cl | chlorination of the aromatic ring | -1.175 | -1.151 |
| CP(C)C1CC(=O)OC1=O + chlorine, ClCl → CP(C)C1(Cl)CC(=O)OC1=O + hydrogen chloride, Cl | chlorination of a saturated carbon | -1.084 | -1.051 |
| CP(C)C1CC(=O)OC1=O + chlorine, ClCl → CP(C)C1C(=O)OC(=O)C1Cl + hydrogen chloride, Cl | chlorination of a saturated carbon | -1.037 | -1.012 |
| Cc1ccc(C2CC(=O)OC2=O)cc1 + nitric acid, O[N+](=O)[O-] → Cc1ccc(C2CC(=O)OC2=O)cc1[N+](=O)[O-] + water, O | nitration of the aromatic ring with nitric acid | -1.195 | -1.096 |
| Cc1ccc(C2CC(=O)OC2=O)cc1 + chlorine, ClCl → Cc1ccc(C2CC(=O)OC2=O)cc1Cl + hydrogen chloride, Cl | chlorination of the aromatic ring | -1.289 | -1.240 |